Heats of reaction (computed, gas phase, 298.15 K, ±0.02 eV)

| reaction | type | ΔH (eV) | ΔG (eV) |
| --- | --- | --- | --- |
| C=CC1CC1F + chlorine, ClCl = C=CC1CC1(F)Cl + hydrogen chloride, Cl | chlorination of a saturated carbon | -1.253 | -1.222 |
| C=CC1CC1F + bromine, BrBr = FC1CC1C(Br)CBr | addition of bromine to the C=C bond | -1.222 | -0.729 |
| C=CC1CC1F + hydrogen, [H][H] = C=CCCCF | opening of the three-membered ring with hydrogen | -1.599 | -1.265 |
| C=CC1CC1F + hydrogen chloride, Cl = FC1CC1CCCl | addition of hydrogen chloride to the C=C bond | -0.632 | -0.165 |
| OOCCOC(F)(F)F + chlorine, ClCl = OOC(Cl)COC(F)(F)F + hydrogen chloride, Cl | chlorination of a saturated carbon | -1.336 | -1.304 |
| OOCCOC(F)(F)F = O=CCOC(F)(F)F + water, O | loss of water from the hydroperoxide | -2.401 | -2.899 |
| OOCCOC(F)(F)F + methane, C = CCOO + COC(F)(F)F | exchange of groups with methane | 0.162 | 0.050 |
| OOCCOC(F)(F)F + chlorine, ClCl = OOCC(Cl)OC(F)(F)F + hydrogen chloride, Cl | chlorination of a saturated carbon | -1.234 | -1.204 |